Computed bond strengths of O=C(OCF)c1cccc(C(F)(F)F)c1 (isolated molecules, 298.15 K, ±0.6 kcal/mol):

bond	radicals formed	bond dissociation enthalpy (kcal/mol)
C-O	O=[C]c1cccc(C(F)(F)F)c1 + [O]CF	95.2
C-O	[O]C(=O)c1cccc(C(F)(F)F)c1 + [CH2]F	94.5
C-F	[CH2]OC(=O)c1cccc(C(F)(F)F)c1 + [F] (fluorine atom)	114.5
C-C	O=[C]OCF + FC(F)(F)c1c[c]ccc1	107.4
C-C	O=C(OCF)c1c[c]ccc1 + F[C](F)F	110.0
C-F	O=C(OCF)c1cccc([C](F)F)c1 + [F] (fluorine atom)	119.1
C-H	O=C(O[CH]F)c1cccc(C(F)(F)F)c1 + [H] (hydrogen atom)	101.5
C-H	O=C(OCF)c1[c]ccc(C(F)(F)F)c1 + [H] (hydrogen atom)	114.4
C-H	O=C(OCF)c1c[c]cc(C(F)(F)F)c1 + [H] (hydrogen atom)	113.8
C-H	O=C(OCF)c1cc[c]c(C(F)(F)F)c1 + [H] (hydrogen atom)	114.4
C-H	O=C(OCF)c1[c]c(C(F)(F)F)ccc1 + [H] (hydrogen atom)	115.3